**Bond strengths (computed, isolated molecules, 298.15 K, from a machine-learned potential, ±2 kJ/mol)**

Cc1cnsn1

bond: radicals formed, bond dissociation enthalpy (kJ/mol)
C-H: [CH2]c1cnsn1 + [H] (hydrogen atom), 382.7
C-C: [CH3] (methyl radical) + [c]1cnsn1, 443.4
C-H: Cc1[c]nsn1 + [H] (hydrogen atom), 471.1

Cc1coc(S(=O)(=O)c2c(C#N)cnnc2C(F)F)c1F

C-S: Cc1coc([S](=O)=O)c1F + N#Cc1[c]c(C(F)F)nnc1, 299.7
C-S: Cc1co[c]c1F + N#Cc1cnnc(C(F)F)c1[S](=O)=O, 359.4
C-H: [CH2]c1coc(S(=O)(=O)c2c(C#N)cnnc2C(F)F)c1F + [H] (hydrogen atom), 388.3
C-H: Cc1coc(S(=O)(=O)c2c(C#N)cnnc2[C](F)F)c1F + [H] (hydrogen atom), 393.2
C-C: Cc1coc(S(=O)(=O)c2[c]nncc2C#N)c1F + F[CH]F, 405.7
C-F: Cc1coc(S(=O)(=O)c2c(C#N)cnnc2[CH]F)c1F + [F] (fluorine atom), 435.3
C-H: Cc1coc(S(=O)(=O)c2c(C#N)[c]nnc2C(F)F)c1F + [H] (hydrogen atom), 465.6
C-C: [CH3] (methyl radical) + N#Cc1cnnc(C(F)F)c1S(=O)(=O)c1oc[c]c1F, 479.3
C-H: Cc1[c]oc(S(=O)(=O)c2c(C#N)cnnc2C(F)F)c1F + [H] (hydrogen atom), 503.4
C-C: Cc1coc(S(=O)(=O)c2[c]cnnc2C(F)F)c1F + [C]#N, 525.1
C-F: Cc1[c]c(S(=O)(=O)c2c(C#N)cnnc2C(F)F)oc1 + [F] (fluorine atom), 529.7

Cc1conc1CO

C-H: Cc1conc1[CH]O + [H] (hydrogen atom), 346.2
C-O: [CH2]c1nocc1C + [OH] (hydroxyl radical), 350.0
C-H: [CH2]c1conc1CO + [H] (hydrogen atom), 387.7
C-C: Cc1[c]noc1 + [CH2]O, 438.4
O-H: Cc1conc1C[O] + [H] (hydrogen atom), 443.5
C-C: [CH3] (methyl radical) + OCc1[c]con1, 470.5
C-H: Cc1[c]onc1CO + [H] (hydrogen atom), 497.0

Cc1csc(C#N)c1N=Cc1csc(O)n1

O-H: Cc1csc(C#N)c1N=Cc1csc([O])n1 + [H] (hydrogen atom), 338.2
C-H: [CH2]c1csc(C#N)c1N=Cc1csc(O)n1 + [H] (hydrogen atom), 380.0
C-N: Cc1[c]c(C#N)sc1 + [N]=Cc1csc(O)n1, 409.8
C-H: Cc1csc(C#N)c1N=[C]c1csc(O)n1 + [H] (hydrogen atom), 418.5
C-C: [CH3] (methyl radical) + N#Cc1sc[c]c1N=Cc1csc(O)n1, 456.4
C-C: [CH]=Nc1c(C)csc1C#N + Oc1n[c]cs1, 465.2
C-O: Cc1csc(C#N)c1N=Cc1cs[c]n1 + [OH] (hydroxyl radical), 476.3
C-H: Cc1[c]sc(C#N)c1N=Cc1csc(O)n1 + [H] (hydrogen atom), 492.5
C-H: Cc1csc(C#N)c1N=Cc1[c]sc(O)n1 + [H] (hydrogen atom), 496.8
C-C: Cc1cs[c]c1N=Cc1csc(O)n1 + [C]#N, 579.4

Cc1csc(C(=O)Cn2nnc3c(F)cccc32)c1

C-C: Cc1csc([C]=O)c1 + [CH2]n1nnc2c(F)cccc21, 325.0
C-N: [CH2]C(=O)c1cc(C)cs1 + Fc1cccc2c1N=N[N]2, 355.4
C-H: Cc1csc(C(=O)[CH]n2nnc3c(F)cccc32)c1 + [H] (hydrogen atom), 368.8
C-H: [CH2]c1csc(C(=O)Cn2nnc3c(F)cccc32)c1 + [H] (hydrogen atom), 381.3
C-C: Cc1c[c]sc1 + O=[C]Cn1nnc2c(F)cccc21, 448.1
C-C: [CH3] (methyl radical) + O=C(Cn1nnc2c(F)cccc21)c1c[c]cs1, 448.2
C-H: Cc1csc(C(=O)Cn2nnc3c(F)c[c]cc32)c1 + [H] (hydrogen atom), 474.7
C-H: Cc1[c]c(C(=O)Cn2nnc3c(F)cccc32)sc1 + [H] (hydrogen atom), 482.2
C-H: Cc1csc(C(=O)Cn2nnc3c(F)[c]ccc32)c1 + [H] (hydrogen atom), 484.4
C-H: Cc1csc(C(=O)Cn2nnc3c(F)cc[c]c32)c1 + [H] (hydrogen atom), 485.5
C-H: Cc1[c]sc(C(=O)Cn2nnc3c(F)cccc32)c1 + [H] (hydrogen atom), 490.9
C-F: Cc1csc(C(=O)Cn2nnc3[c]cccc32)c1 + [F] (fluorine atom), 525.2

Cc1csc(C(=O)O)c1N

C-H: [CH2]c1csc(C(=O)O)c1N + [H] (hydrogen atom), 377.9
N-H: Cc1csc(C(=O)O)c1[NH] + [H] (hydrogen atom), 379.6
C-C: [CH3] (methyl radical) + Nc1[c]csc1C(=O)O, 451.0
C-O: Cc1csc([C]=O)c1N + [OH] (hydroxyl radical), 459.8
O-H: Cc1csc(C([O])=O)c1N + [H] (hydrogen atom), 466.0
C-N: Cc1[c]c(C(=O)O)sc1 + [NH2] (amino radical), 470.6
C-H: Cc1[c]sc(C(=O)O)c1N + [H] (hydrogen atom), 489.7
C-C: Cc1cs[c]c1N + O=[C]O, 497.3

Cc1csc(F)c1N

N-H: Cc1csc(F)c1[NH] + [H] (hydrogen atom), 361.0
C-H: [CH2]c1csc(F)c1N + [H] (hydrogen atom), 373.7
C-N: Cc1[c]c(F)sc1 + [NH2] (amino radical), 444.1
C-C: [CH3] (methyl radical) + Nc1[c]csc1F, 448.2
C-H: Cc1[c]sc(F)c1N + [H] (hydrogen atom), 493.3
C-F: Cc1cs[c]c1N + [F] (fluorine atom), 519.5

Cc1csnc1N(C)C

C-N: C[N]c1nscc1C + [CH3] (methyl radical), 291.5
C-H: [CH2]c1csnc1N(C)C + [H] (hydrogen atom), 378.0
C-H: [CH2]N(C)c1nscc1C + [H] (hydrogen atom), 385.8
C-N: Cc1[c]nsc1 + C[N]C, 402.6
C-C: [CH3] (methyl radical) + CN(C)c1[c]csn1, 435.8
C-H: Cc1[c]snc1N(C)C + [H] (hydrogen atom), 485.4